Electron affinities of radicals, computed (isolated molecules, 298.15 K, ±0.5 kcal/mol):

radical: anion; electron affinity (kcal/mol)
CCCN(C)C(=O)[CH]F: CCCN(C)C(=O)[CH-]F; 35.0